Bonds broken and formed, computed (isolated molecules, 298.15 K, bond dissociation enthalpies in kcal/mol, ±0.5 kcal/mol):

C=CC1CCN([N+](=O)[O-])CC1 + S -> C=CS + O=[N+]([O-])N1CCCCC1; broken C-C in C=CC1CCN([N+](=O)[O-])CC1 99.5, S-H in S 90.9; formed C-S in C=CS 86.2, C-H in O=[N+]([O-])N1CCCCC1 99.0; ΔH 190.4 - 185.2 = 5.2 kcal/mol

C=CC1CCNCC1 + ClCl -> ClC1CCNCC1 + C=CCl; broken C-C in C=CC1CCNCC1 100.0, Cl-Cl in ClCl 57.8; formed C-Cl in ClC1CCNCC1 86.1, C-Cl in C=CCl 94.6; ΔH 157.8 - 180.7 = -22.9 kcal/mol